Bond dissociation enthalpies, calculated (isolated molecules, 298.15 K, some bonds left out, machine-learned potential, ±1.7 kJ/mol)

C=CS:

bond	radicals formed	bond dissociation enthalpy (kJ/mol)
S-H	C=C[S] + [H] (hydrogen atom)	339.9
C-S	[CH]=C (vinyl radical) + [SH] (sulfanyl radical)	360.7
C-H	C=[C]S + [H] (hydrogen atom)	438.2
C-H	[CH]=CS + [H] (hydrogen atom)	465.5

C=C[N+](=O)[O-]:

bond	radicals formed	bond dissociation enthalpy (kJ/mol)
C-N	[CH]=C (vinyl radical) + O=[N+][O-]	296.1
C-H	[CH]=C[N+](=O)[O-] + [H] (hydrogen atom)	476.5
C-H	C=[C][N+](=O)[O-] + [H] (hydrogen atom)	488.5

C=C[Si](C)(C)C:

bond	radicals formed	bond dissociation enthalpy (kJ/mol)
C-Si	C=C[Si](C)C + [CH3] (methyl radical)	381.4
C-Si	[CH]=C (vinyl radical) + C[Si](C)C	421.5
C-H	C=[C][Si](C)(C)C + [H] (hydrogen atom)	425.3
C-H	[CH]=C[Si](C)(C)C + [H] (hydrogen atom)	447.7